## Calculated enthalpies of homolysis of C=CC(c1ccc(C#N)cc1)S(C)=O (gas phase, 298.15 K, ±0.6 kcal/mol)

bond: radicals formed | enthalpy of homolysis (kcal/mol)
C-C: C=CC(c1cc[c]cc1)S(C)=O + [C]#N | 133.5
C-H: C=CC(c1c[c]c(C#N)cc1)S(C)=O + hydrogen atom, [H] | 114.5
C-H: C=CC(c1[c]cc(C#N)cc1)S(C)=O + hydrogen atom, [H] | 113.1
C-H: [CH]=CC(c1ccc(C#N)cc1)S(C)=O + hydrogen atom, [H] | 111.6
C-H: C=[C]C(c1ccc(C#N)cc1)S(C)=O + hydrogen atom, [H] | 107.4
C-H: [CH2]S(=O)C(C=C)c1ccc(C#N)cc1 + hydrogen atom, [H] | 101.4
C-C: vinyl radical, [CH]=C + CS(=O)[CH]c1ccc(C#N)cc1 | 90.1
C-C: C=C[CH]S(C)=O + N#Cc1cc[c]cc1 | 88.8
C-H: C=C[C](c1ccc(C#N)cc1)S(C)=O + hydrogen atom, [H] | 83.1
C-S: C=CC([S]=O)c1ccc(C#N)cc1 + methyl radical, [CH3] | 55.7
C-S: C=C[CH]c1ccc(C#N)cc1 + C[S]=O | 31.8